Bond dissociation enthalpy by substituent (calculated, isolated molecules, 298.15 K, machine-learned potential, ±0.6 kcal/mol)

substituent: molecule | product | bond dissociation enthalpy (kcal/mol)
fluoro: O=C(OCF)c1cccc(S)c1 | O=[C]c1cccc(S)c1 + [O]CF | 94.8
chloro: O=C(OCCl)c1cccc(S)c1 | O=[C]c1cccc(S)c1 + [O]CCl | 95.5
acetoxy: CC(=O)OCOC(=O)c1cccc(S)c1 | CC(=O)OC[O] + O=[C]c1cccc(S)c1 | 97.1
nitro: O=C(OC[N+](=O)[O-])c1cccc(S)c1 | O=[C]c1cccc(S)c1 + [O]C[N+](=O)[O-] | 99.2
tert-butyl: CC(C)(C)COC(=O)c1cccc(S)c1 | CC(C)(C)C[O] + O=[C]c1cccc(S)c1 | 100.3
methylsulfonyl: CS(=O)(=O)COC(=O)c1cccc(S)c1 | CS(=O)(=O)C[O] + O=[C]c1cccc(S)c1 | 100.3
cyclopropyl: O=C(OCC1CC1)c1cccc(S)c1 | O=[C]c1cccc(S)c1 + [O]CC1CC1 | 100.4
aminomethyl: NCCOC(=O)c1cccc(S)c1 | NCC[O] + O=[C]c1cccc(S)c1 | 100.4
ethynyl: C#CCOC(=O)c1cccc(S)c1 | C#CC[O] + O=[C]c1cccc(S)c1 | 100.6
phenyl: O=C(OCc1ccccc1)c1cccc(S)c1 | O=[C]c1cccc(S)c1 + [O]Cc1ccccc1 | 100.6
vinyl: C=CCOC(=O)c1cccc(S)c1 | C=CC[O] + O=[C]c1cccc(S)c1 | 100.6
ethyl: CCCOC(=O)c1cccc(S)c1 | CCC[O] + O=[C]c1cccc(S)c1 | 100.7